Reaction energies, computed (isolated molecules, 298.15 K, from a machine-learned potential, ±0.6 kcal/mol)

reaction	ΔH (kcal/mol)	Gibbs energy of reaction (kcal/mol)	log10 K
CNc1cnccn1 + O[N+](=O)[O-] (nitric acid) -> CNc1cnc([N+](=O)[O-])cn1 + O (water)	-29.0	-28.4	20.8
CNc1cnccn1 + O[N+](=O)[O-] (nitric acid) -> CNc1cncc([N+](=O)[O-])n1 + O (water)	-28.2	-27.2	19.9
CNc1cnccn1 + ClCl (chlorine) -> CNc1nccnc1Cl + Cl (hydrogen chloride)	-32.5	-32.2	23.6
CNc1cnccn1 + ClCl (chlorine) -> CNc1cncc(Cl)n1 + Cl (hydrogen chloride)	-30.7	-30.3	22.2
CNc1cnccn1 + ClCl (chlorine) -> ClCNc1cnccn1 + Cl (hydrogen chloride)	-31.2	-30.5	22.3
CNc1cncnc1 + ClCl (chlorine) -> CNc1cnc(Cl)nc1 + Cl (hydrogen chloride)	-29.5	-29.0	21.3
CNc1cncnc1 + ClCl (chlorine) -> ClCNc1cncnc1 + Cl (hydrogen chloride)	-31.4	-30.8	22.6
CNc1cncnc1 + O[N+](=O)[O-] (nitric acid) -> CNc1cnc([N+](=O)[O-])nc1 + O (water)	-26.1	-25.0	18.3
CNc1cncnc1 + O[N+](=O)[O-] (nitric acid) -> CNc1cncnc1[N+](=O)[O-] + O (water)	-29.9	-28.5	20.9
CNc1cncnc1 + ClCl (chlorine) -> CNc1cncnc1Cl + Cl (hydrogen chloride)	-32.8	-32.2	23.6
CNc1cnn[nH]1 + ClCl (chlorine) -> CNc1[nH]nnc1Cl + Cl (hydrogen chloride)	-26.6	-26.5	19.4
CNc1cnn[nH]1 + O[N+](=O)[O-] (nitric acid) -> CNc1[nH]nnc1[N+](=O)[O-] + O (water)	-30.8	-29.7	21.8
CNc1cnn[nH]1 + ClCl (chlorine) -> ClCNc1cnn[nH]1 + Cl (hydrogen chloride)	-31.4	-30.7	22.5